Bond dissociation enthalpy by substituent, calculated (gas phase, 298.15 K, from a machine-learned potential, ±0.02 eV)

{"substituent": "tert-butyl", "molecule": "CC(=O)Nc1ccc(C(C)(C)C)o1", "product": "CC(=O)Nc1c[c]c(C(C)(C)C)o1 + [H]", "bond_dissociation_enthalpy_ev": 5.179}
{"substituent": "cyclopropyl", "molecule": "CC(=O)Nc1ccc(C2CC2)o1", "product": "CC(=O)Nc1c[c]c(C2CC2)o1 + [H]", "bond_dissociation_enthalpy_ev": 5.186}
{"substituent": "hydroxymethyl", "molecule": "CC(=O)Nc1ccc(CO)o1", "product": "CC(=O)Nc1c[c]c(CO)o1 + [H]", "bond_dissociation_enthalpy_ev": 5.188}
{"substituent": "H", "molecule": "CC(=O)Nc1ccco1 (2-acetamidofuran)", "product": "CC(=O)Nc1c[c]co1 + [H]", "bond_dissociation_enthalpy_ev": 5.192}
{"substituent": "vinyl", "molecule": "C=Cc1ccc(NC(C)=O)o1", "product": "C=Cc1[c]cc(NC(C)=O)o1 + [H]", "bond_dissociation_enthalpy_ev": 5.195}
{"substituent": "dimethylamino", "molecule": "CC(=O)Nc1ccc(N(C)C)o1", "product": "CC(=O)Nc1c[c]c(N(C)C)o1 + [H]", "bond_dissociation_enthalpy_ev": 5.219}
{"substituent": "methoxycarbonyl", "molecule": "COC(=O)c1ccc(NC(C)=O)o1", "product": "COC(=O)c1[c]cc(NC(C)=O)o1 + [H]", "bond_dissociation_enthalpy_ev": 5.225}
{"substituent": "carboxy", "molecule": "CC(=O)Nc1ccc(C(=O)O)o1", "product": "CC(=O)Nc1c[c]c(C(=O)O)o1 + [H]", "bond_dissociation_enthalpy_ev": 5.231}
{"substituent": "carbamoyl", "molecule": "CC(=O)Nc1ccc(C(N)=O)o1", "product": "CC(=O)Nc1c[c]c(C(N)=O)o1 + [H]", "bond_dissociation_enthalpy_ev": 5.234}
{"substituent": "methoxy", "molecule": "COc1ccc(NC(C)=O)o1", "product": "COc1[c]cc(NC(C)=O)o1 + [H]", "bond_dissociation_enthalpy_ev": 5.237}
{"substituent": "trifluoromethyl", "molecule": "CC(=O)Nc1ccc(C(F)(F)F)o1", "product": "CC(=O)Nc1c[c]c(C(F)(F)F)o1 + [H]", "bond_dissociation_enthalpy_ev": 5.245}
{"substituent": "chloro", "molecule": "CC(=O)Nc1ccc(Cl)o1", "product": "CC(=O)Nc1c[c]c(Cl)o1 + [H]", "bond_dissociation_enthalpy_ev": 5.248}
{"substituent": "methylsulfonyl", "molecule": "CC(=O)Nc1ccc(S(C)(=O)=O)o1", "product": "CC(=O)Nc1c[c]c(S(C)(=O)=O)o1 + [H]", "bond_dissociation_enthalpy_ev": 5.265}

{"substituent": "2-furyl", "molecule": "C1=C(c2ccco2)CC1c1ccncc1", "product": "C1=C(c2ccco2)C[C]1c1ccncc1 + [H]", "bond_dissociation_enthalpy_ev": 3.338}
{"substituent": "cyano", "molecule": "N#CC1=CC(c2ccncc2)C1", "product": "N#CC1=C[C](c2ccncc2)C1 + [H]", "bond_dissociation_enthalpy_ev": 3.432}
{"substituent": "methylthio", "molecule": "CSC1=CC(c2ccncc2)C1", "product": "CSC1=C[C](c2ccncc2)C1 + [H]", "bond_dissociation_enthalpy_ev": 3.469}
{"substituent": "cyclopropyl", "molecule": "C1=C(C2CC2)CC1c1ccncc1", "product": "C1=C(C2CC2)C[C]1c1ccncc1 + [H]", "bond_dissociation_enthalpy_ev": 3.496}
{"substituent": "H", "molecule": "C1=CC(c2ccncc2)C1", "product": "C1=C[C](c2ccncc2)C1 + [H]", "bond_dissociation_enthalpy_ev": 3.526}
{"substituent": "benzyl", "molecule": "C1=C(Cc2ccccc2)CC1c1ccncc1", "product": "C1=C(Cc2ccccc2)C[C]1c1ccncc1 + [H]", "bond_dissociation_enthalpy_ev": 3.547}
{"substituent": "2-oxopropyl", "molecule": "CC(=O)CC1=CC(c2ccncc2)C1", "product": "CC(=O)CC1=C[C](c2ccncc2)C1 + [H]", "bond_dissociation_enthalpy_ev": 3.564}